# Computed reaction energies (gas phase, 298.15 K, from a machine-learned potential, ±0.7 kcal/mol)

reaction: type; reaction enthalpy (kcal/mol)
N#CC(N)C(=O)NCC(N)=O + O (water) -> N (ammonia) + N#CC(N)C(=O)NCC(=O)O: hydrolysis of the C(=O)-N bond; 2.6
CC(C)c1ccnc(Cc2ccccc2)c1 + O[N+](=O)[O-] (nitric acid) -> CC(C)c1ccnc(Cc2ccccc2)c1[N+](=O)[O-] + O (water): nitration of the aromatic ring with nitric acid; -26.1
ClCC=CC1CCC1 + C=CC=C (1,3-butadiene) -> ClCC1CC=CCC1C1CCC1: Diels-Alder reaction with 1,3-butadiene; -39.4
CS(=O)C1C(=O)NC(=O)C1[N+](=O)[O-] + 3 [H][H] (hydrogen) -> CS(=O)C1C(=O)NC(=O)C1N + 2 O (water): reduction of the nitro group with hydrogen; -112.4